## Conformers (calculated, gas phase, atoms numbered as in the SMILES, hydrogens last, ±0.4 kJ/mol)

### C1CS[C@@H]2NCSC[C@H]2C1

conformer	shape	relative energy (kJ/mol)
1	N5 on C4 equatorial; C8 on C9 equatorial; S3 on C4 equatorial; C10 on C9 equatorial	0.00
2	N5 on C4 equatorial; C8 on C9 equatorial; S3 on C4 equatorial; C10 on C9 equatorial	10.91
3	differs in other angles	16.80

### C1CS[C@@H]2O[C@@]23SCC[C@H]3C1

conformer	shape	relative energy (kJ/mol)
1	differs in other angles	0.00
2	differs in other angles	5.94
3	differs in other angles	7.83
4	differs in other angles	11.58

### C1CS[C@@H]2O[C@]23SCC[C@@H]3C1

conformer	shape	relative energy (kJ/mol)
1	differs in other angles	0.00
2	differs in other angles	10.13

### C1CS[C@@H]2OCC[C@@H]2C1

conformer	shape	relative energy (kJ/mol)
1	O5 on C4 axial; C7 on C8 equatorial	0.00
2	differs in other angles	16.33

### C1CS[C@@H]2OCC[C@H]2C1

conformer	shape	relative energy (kJ/mol)
1	O5 on C4 equatorial; C7 on C8 equatorial	0.00
2	differs in other angles	17.48

### C1CS[C@@H]2OCN[C@@H]2C1

conformer	shape	relative energy (kJ/mol)
1	differs in other angles	0.00
2	O5 on C4 axial; N7 on C8 equatorial	0.44
3	differs in other angles	3.03